# Calculated bond dissociation enthalpy by substituent (isolated molecules, 298.15 K, machine-learned potential, ±0.5 kcal/mol)

| substituent | molecule | product | bond dissociation enthalpy (kcal/mol) |
| --- | --- | --- | --- |
| H | CC(=O)Cc1ccco1 | C[C]=O + [CH2]c1ccco1 | 67.8 |
| methyl | CCC(=O)Cc1ccco1 | CC[C]=O + [CH2]c1ccco1 | 68.0 |
| dimethylphosphino | CP(C)CC(=O)Cc1ccco1 | CP(C)C[C]=O + [CH2]c1ccco1 | 68.3 |
| phenoxy | O=C(COc1ccccc1)Cc1ccco1 | O=[C]COc1ccccc1 + [CH2]c1ccco1 | 69.3 |
| 4-pyridyl | O=C(Cc1ccncc1)Cc1ccco1 | O=[C]Cc1ccncc1 + [CH2]c1ccco1 | 69.5 |

| substituent | molecule | product | bond dissociation enthalpy (kcal/mol) |
| --- | --- | --- | --- |
| H | COC(C)(O)N(C)C | [CH2]OC(C)(O)N(C)C + [H] | 96.6 |
| 2-hydroxyethyl | COC(O)(CCCO)N(C)C | [CH2]OC(O)(CCCO)N(C)C + [H] | 97.5 |
| chloro | COC(O)(CCl)N(C)C | [CH2]OC(O)(CCl)N(C)C + [H] | 97.7 |
| nitro | COC(O)(C[N+](=O)[O-])N(C)C | [CH2]OC(O)(C[N+](=O)[O-])N(C)C + [H] | 98.1 |
| vinyl | C=CCC(O)(OC)N(C)C | [CH2]OC(O)(CC=C)N(C)C + [H] | 98.7 |

| substituent | molecule | product | bond dissociation enthalpy (kcal/mol) |
| --- | --- | --- | --- |
| chloro | O=C(OCCl)c1cccc([N+](=O)[O-])c1 | [O]C(=O)c1cccc([N+](=O)[O-])c1 + [CH2]Cl | 87.2 |
| trifluoromethyl | O=C(OCC(F)(F)F)c1cccc([N+](=O)[O-])c1 | [O]C(=O)c1cccc([N+](=O)[O-])c1 + [CH2]C(F)(F)F | 88.7 |
| H | COC(=O)c1cccc([N+](=O)[O-])c1 | [CH3] + [O]C(=O)c1cccc([N+](=O)[O-])c1 | 89.3 |
| methoxy | COCOC(=O)c1cccc([N+](=O)[O-])c1 | [CH2]OC + [O]C(=O)c1cccc([N+](=O)[O-])c1 | 91.3 |
| aminomethyl | NCCOC(=O)c1cccc([N+](=O)[O-])c1 | [CH2]CN + [O]C(=O)c1cccc([N+](=O)[O-])c1 | 92.3 |